Reaction thermochemistry (computed, gas phase, 298.15 K, from a machine-learned potential, ±0.7 kcal/mol):

{"reaction": "OCCC(O)Cl + C (methane) = CCCO (1-propanol) + OCCl", "type": "exchange of groups with methane", "heat_of_reaction_kcal_per_mol": 10.5, "delta_g_kcal_per_mol": 7.5}
{"reaction": "CSCCc1cccc(Br)c1 + OO (hydrogen peroxide) = CS(=O)CCc1cccc(Br)c1 + O (water)", "type": "oxidation of the sulfur atom with hydrogen peroxide", "heat_of_reaction_kcal_per_mol": -52.9, "delta_g_kcal_per_mol": -51.4}
{"reaction": "C#CCNC(=O)Nc1ccc(F)cc1 + C (methane) = C#C (acetylene) + CCNC(=O)Nc1ccc(F)cc1", "type": "exchange of groups with methane", "heat_of_reaction_kcal_per_mol": 3.9, "delta_g_kcal_per_mol": 3.9}
{"reaction": "CC(=O)Oc1ccc(S)cn1 + ClCl (chlorine) = CC(=O)Oc1ccc(S)c(Cl)n1 + Cl (hydrogen chloride)", "type": "chlorination of the aromatic ring", "heat_of_reaction_kcal_per_mol": -30.3, "delta_g_kcal_per_mol": -29.4}